## Conformers (computed, isolated molecules, atoms numbered as in the SMILES, hydrogens last, ±0.1 kcal/mol)

### C=C(CO/C=C/SC)C(=O)O

conformer: shape, energy above the lowest (kcal/mol)
- 1: C1-C2-C3-O4 -5°; C2-C3-O4-C5 -81°; C3-O4-C5-C6 5°; C5-C6-S7-C8 -119°; C1-C2-C9-O10 179°, 0.00
- 2: C1-C2-C3-O4 0°; C2-C3-O4-C5 -179°; C3-O4-C5-C6 1°; C5-C6-S7-C8 118°; C1-C2-C9-O10 0°, 0.19
- 3: C1-C2-C3-O4 -3°; C2-C3-O4-C5 -80°; C3-O4-C5-C6 173°; C5-C6-S7-C8 -117°; C1-C2-C9-O10 -179°, 0.90
- 4: C1-C2-C3-O4 121°; C2-C3-O4-C5 -79°; C3-O4-C5-C6 -1°; C5-C6-S7-C8 -114°; C1-C2-C9-O10 161°, 1.99
- 5: C1-C2-C3-O4 0°; C2-C3-O4-C5 180°; C3-O4-C5-C6 0°; C5-C6-S7-C8 -179°; C1-C2-C9-O10 0°, 2.78

### C=C(CO/C=C/SC)CC(C)=O

- 1: C1-C2-C3-O4 -3°; C2-C3-O4-C5 -179°; C3-O4-C5-C6 -1°; C5-C6-S7-C8 -114°; C1-C2-C9-C10 107°, 0.00
- 2: C1-C2-C3-O4 2°; C2-C3-O4-C5 179°; C3-O4-C5-C6 -1°; C5-C6-S7-C8 -116°; C1-C2-C9-C10 -106°, 0.12
- 3: C1-C2-C3-O4 -124°; C2-C3-O4-C5 -174°; C3-O4-C5-C6 -2°; C5-C6-S7-C8 114°; C1-C2-C9-C10 109°, 0.22
- 4: C1-C2-C3-O4 -119°; C2-C3-O4-C5 -176°; C3-O4-C5-C6 -2°; C5-C6-S7-C8 -111°; C1-C2-C9-C10 -102°, 0.25
- 5: C1-C2-C3-O4 -119°; C2-C3-O4-C5 -176°; C3-O4-C5-C6 0°; C5-C6-S7-C8 115°; C1-C2-C9-C10 -101°, 0.49

### C=C(CO/C=C/SC)OC

- 1: C1-C2-C3-O4 -12°; C2-C3-O4-C5 -80°; C3-O4-C5-C6 4°; C5-C6-S7-C8 -116°; C1-C2-O9-C10 -2°, 0.00
- 2: C1-C2-C3-O4 -112°; C2-C3-O4-C5 -180°; C3-O4-C5-C6 -1°; C5-C6-S7-C8 -116°; C1-C2-O9-C10 3°, 0.32
- 3: C1-C2-C3-O4 -115°; C2-C3-O4-C5 70°; C3-O4-C5-C6 -169°; C5-C6-S7-C8 -119°; C1-C2-O9-C10 3°, 1.37
- 4: C1-C2-C3-O4 0°; C2-C3-O4-C5 -177°; C3-O4-C5-C6 -170°; C5-C6-S7-C8 -119°; C1-C2-O9-C10 -1°, 1.71
- 5: C1-C2-C3-O4 0°; C2-C3-O4-C5 -180°; C3-O4-C5-C6 0°; C5-C6-S7-C8 -179°; C1-C2-O9-C10 0°, 2.47

### C=C(CO/C=C/SC)Oc1ccccc1

- 1: C1-C2-C3-O4 -112°; C2-C3-O4-C5 -179°; C3-O4-C5-C6 -1°; C5-C6-S7-C8 -113°; C1-C2-O9-C10 8°, 0.00
- 2: C1-C2-C3-O4 -111°; C2-C3-O4-C5 -177°; C3-O4-C5-C6 1°; C5-C6-S7-C8 118°; C1-C2-O9-C10 4°, 0.10
- 3: C1-C2-C3-O4 -103°; C2-C3-O4-C5 -88°; C3-O4-C5-C6 4°; C5-C6-S7-C8 -113°; C1-C2-O9-C10 73°, 1.16
- 4: C1-C2-C3-O4 98°; C2-C3-O4-C5 86°; C3-O4-C5-C6 -2°; C5-C6-S7-C8 116°; C1-C2-O9-C10 -63°, 1.19
- 5: C1-C2-C3-O4 -123°; C2-C3-O4-C5 -175°; C3-O4-C5-C6 -4°; C5-C6-S7-C8 -112°; C1-C2-O9-C10 -136°, 1.31

### C=C(CO/C=C\SC)Oc1ccccc1

- 1: C1-C2-C3-O4 -113°; C2-C3-O4-C5 69°; C3-O4-C5-C6 -147°; C5-C6-S7-C8 170°; C1-C2-O9-C10 18°, 0.00
- 2: C1-C2-C3-O4 -113°; C2-C3-O4-C5 70°; C3-O4-C5-C6 -146°; C5-C6-S7-C8 177°; C1-C2-O9-C10 16°, 0.01
- 3: C1-C2-C3-O4 109°; C2-C3-O4-C5 84°; C3-O4-C5-C6 -153°; C5-C6-S7-C8 -55°; C1-C2-O9-C10 -26°, 0.12
- 4: C1-C2-C3-O4 -131°; C2-C3-O4-C5 65°; C3-O4-C5-C6 -158°; C5-C6-S7-C8 -38°; C1-C2-O9-C10 -140°, 0.89
- 5: C1-C2-C3-O4 -122°; C2-C3-O4-C5 -164°; C3-O4-C5-C6 165°; C5-C6-S7-C8 44°; C1-C2-O9-C10 -142°, 1.83

### C=C(CO/C=C/SC)P(C)C

- 1: C1-C2-C3-O4 -122°; C2-C3-O4-C5 -177°; C3-O4-C5-C6 -1°; C5-C6-S7-C8 -116°; C1-C2-P9-C10 -154°, 0.00
- 2: C1-C2-C3-O4 -11°; C2-C3-O4-C5 -79°; C3-O4-C5-C6 4°; C5-C6-S7-C8 -117°; C1-C2-P9-C10 116°, 0.02
- 3: C1-C2-C3-O4 133°; C2-C3-O4-C5 -76°; C3-O4-C5-C6 0°; C5-C6-S7-C8 -116°; C1-C2-P9-C10 147°, 0.04
- 4: C1-C2-C3-O4 4°; C2-C3-O4-C5 -179°; C3-O4-C5-C6 0°; C5-C6-S7-C8 115°; C1-C2-P9-C10 -121°, 0.28